## Computed reaction enthalpies from bond strengths (gas phase, 298.15 K, bond dissociation enthalpies in kJ/mol, ±2 kJ/mol)

N#CCCC(C#N)N=O + [H][H] (hydrogen) → N#CCCCN=O + C#N (hydrogen cyanide): ΔH -32 kJ/mol
  broken: C-C in N#CCCC(C#N)N=O 355, H-H in [H][H] (hydrogen) 435
  formed: C-H in N#CCCCN=O 294, C-H in C#N (hydrogen cyanide) 528

N#CCCCN=O + BrBr (bromine) → N#CCBr + O=NCCBr: ΔH 3 kJ/mol
  broken: C-C in N#CCCCN=O 340, Br-Br in BrBr (bromine) 192
  formed: C-Br in N#CCBr 243, C-Br in O=NCCBr 286

N#CCCN=O + OO (hydrogen peroxide) → O=NCO + N#CCO: ΔH -205 kJ/mol
  broken: C-C in N#CCCN=O 220, O-O in OO (hydrogen peroxide) 210
  formed: C-O in O=NCO 287, C-O in N#CCO 348

NCC(CC(F)F)N=O + F (hydrogen fluoride) → NCF + O=NCCC(F)F: ΔH 24 kJ/mol
  broken: C-C in NCC(CC(F)F)N=O 222, F-H in F (hydrogen fluoride) 570
  formed: C-F in NCF 475, C-H in O=NCCC(F)F 293